Computed bond dissociation enthalpies (gas phase, 298.15 K, some bonds left out, ±0.5 kcal/mol):

**CC(=O)Nc1cc(C=O)[nH]n1**

bond: radicals formed | bond dissociation enthalpy (kcal/mol)
C-H: CC(=O)Nc1[c]c(C=O)[nH]n1 + [H] | 122.0
C-N: CC([NH])=O + O=Cc1c[c]n[nH]1 | 117.5
C-C: CC(=O)Nc1c[c][nH]n1 + [CH]=O | 106.7
N-H: CC(=O)NC1=N[N]C(C=O)=C1 + [H] | 100.2
N-H: CC(=O)[N]c1cc(C=O)[nH]n1 + [H] | 100.1
C-H: [CH2]C(=O)Nc1cc(C=O)[nH]n1 + [H] | 98.0
C-H: CC(=O)Nc1cc([C]=O)[nH]n1 + [H] | 92.7
C-C: [CH3] + O=[C]Nc1cc(C=O)[nH]n1 | 89.6
C-N: C[C]=O + [NH]c1cc(C=O)[nH]n1 | 85.4

**CC(=O)Nc1cc(C=O)n[nH]1**

C-H: CC(=O)Nc1[c]c(C=O)n[nH]1 + [H] | 122.3
C-N: CC([NH])=O + O=Cc1c[c][nH]n1 | 119.2
C-C: CC(=O)Nc1c[c]n[nH]1 + [CH]=O | 104.6
N-H: CC(=O)NC1=CC(C=O)=N[N]1 + [H] | 99.9
C-H: [CH2]C(=O)Nc1cc(C=O)n[nH]1 + [H] | 97.9
C-H: CC(=O)Nc1cc([C]=O)n[nH]1 + [H] | 92.4
C-C: [CH3] + O=[C]Nc1cc(C=O)n[nH]1 | 91.8
C-N: C[C]=O + [NH]c1cc(C=O)n[nH]1 | 82.0

**CC(=O)Nc1cc(CC(=O)O)[nH]n1**

C-H: CC(=O)Nc1[c]c(CC(=O)O)[nH]n1 + [H] | 121.7
C-N: CC([NH])=O + O=C(O)Cc1c[c]n[nH]1 | 117.0
O-H: CC(=O)Nc1cc(CC([O])=O)[nH]n1 + [H] | 111.3
C-O: CC(=O)Nc1cc(C[C]=O)[nH]n1 + [OH] | 110.7
C-C: CC(=O)Nc1c[c][nH]n1 + [CH2]C(=O)O | 107.5
N-H: CC(=O)NC1=N[N]C(CC(=O)O)=C1 + [H] | 99.0
N-H: CC(=O)[N]c1cc(CC(=O)O)[nH]n1 + [H] | 98.8
C-H: [CH2]C(=O)Nc1cc(CC(=O)O)[nH]n1 + [H] | 97.9
C-C: [CH3] + O=[C]Nc1cc(CC(=O)O)[nH]n1 | 88.8
C-N: C[C]=O + [NH]c1cc(CC(=O)O)[nH]n1 | 84.6
C-C: [CH2]c1cc(NC(C)=O)n[nH]1 + O=[C]O | 80.9
C-H: CC(=O)Nc1cc([CH]C(=O)O)[nH]n1 + [H] | 80.4

**CC(=O)Nc1cc(F)n[nH]1**

C-F: CC(=O)Nc1c[c]n[nH]1 + [F] | 129.5
C-H: CC(=O)Nc1[c]c(F)n[nH]1 + [H] | 122.3
C-N: CC([NH])=O + Fc1c[c][nH]n1 | 118.4
C-H: [CH2]C(=O)Nc1cc(F)n[nH]1 + [H] | 97.9
N-H: CC(=O)NC1=CC(F)=N[N]1 + [H] | 96.4
C-C: [CH3] + O=[C]Nc1cc(F)n[nH]1 | 91.4
C-N: C[C]=O + [NH]c1cc(F)n[nH]1 | 80.5

**CC(=O)Nc1cc(N)n[nH]1**

C-H: CC(=O)Nc1[c]c(N)n[nH]1 + [H] | 120.8
C-N: CC([NH])=O + Nc1c[c][nH]n1 | 117.9
C-N: CC(=O)Nc1c[c]n[nH]1 + [NH2] | 109.0
C-H: [CH2]C(=O)Nc1cc(N)n[nH]1 + [H] | 97.7
C-C: [CH3] + Nc1cc(N[C]=O)[nH]n1 | 90.7
N-H: CC(=O)Nc1cc([NH])n[nH]1 + [H] | 89.9
N-H: CC(=O)[N]c1cc(N)n[nH]1 + [H] | 89.0
N-H: CC(=O)NC1=CC(N)=N[N]1 + [H] | 87.4
C-N: C[C]=O + [NH]c1cc(N)n[nH]1 | 78.8

**CC(=O)Nc1cc(O)n[nH]1**

C-H: CC(=O)Nc1[c]c(O)n[nH]1 + [H] | 122.0
C-N: CC([NH])=O + Oc1c[c][nH]n1 | 118.4
C-O: CC(=O)Nc1c[c]n[nH]1 + [OH] | 117.6
C-H: [CH2]C(=O)Nc1cc(O)n[nH]1 + [H] | 97.8
N-H: CC(=O)NC1=CC(O)=N[N]1 + [H] | 92.2
C-C: [CH3] + O=[C]Nc1cc(O)n[nH]1 | 91.0
O-H: CC(=O)Nc1cc([O])n[nH]1 + [H] | 87.1
C-N: C[C]=O + [NH]c1cc(O)n[nH]1 | 79.9

**CC(=O)Nc1cc(OC(F)(F)F)[nH]n1**

C-F: CC(=O)Nc1cc(O[C](F)F)[nH]n1 + [F] | 127.4
C-H: CC(=O)Nc1[c]c(OC(F)(F)F)[nH]n1 + [H] | 122.9
C-N: CC([NH])=O + FC(F)(F)Oc1c[c]n[nH]1 | 116.7
C-O: CC(=O)Nc1c[c][nH]n1 + [O]C(F)(F)F | 113.3
N-H: CC(=O)[N]c1cc(OC(F)(F)F)[nH]n1 + [H] | 99.3
C-H: [CH2]C(=O)Nc1cc(OC(F)(F)F)[nH]n1 + [H] | 97.8
C-C: [CH3] + O=[C]Nc1cc(OC(F)(F)F)[nH]n1 | 89.3
C-N: C[C]=O + [NH]c1cc(OC(F)(F)F)[nH]n1 | 84.6
C-O: CC(=O)Nc1cc([O])[nH]n1 + F[C](F)F | 68.0

**CC(=O)Nc1cc(S)[nH]n1**

C-H: CC(=O)Nc1[c]c(S)[nH]n1 + [H] | 122.3
C-N: CC([NH])=O + Sc1c[c]n[nH]1 | 116.3
N-H: CC(=O)[N]c1cc(S)[nH]n1 + [H] | 99.2
C-H: [CH2]C(=O)Nc1cc(S)[nH]n1 + [H] | 98.0
C-S: CC(=O)Nc1c[c][nH]n1 + [SH] | 94.3
N-H: CC(=O)NC1=N[N]C(S)=C1 + [H] | 92.5
C-C: [CH3] + O=[C]Nc1cc(S)[nH]n1 | 89.0
C-N: C[C]=O + [NH]c1cc(S)[nH]n1 | 84.8
S-H: CC(=O)Nc1cc([S])[nH]n1 + [H] | 75.8